## Bond dissociation enthalpies of Nc1cocc1C(F)(F)F, computed (isolated molecules, 298.15 K, ±2 kJ/mol)

{"bond": "C-N", "radicals_formed": "[NH2] + FC(F)(F)c1[c]coc1", "bond_dissociation_enthalpy_kj_per_mol": 456}
{"bond": "C-C", "radicals_formed": "Nc1[c]coc1 + F[C](F)F", "bond_dissociation_enthalpy_kj_per_mol": 494}
{"bond": "C-F", "radicals_formed": "Nc1cocc1[C](F)F + [F]", "bond_dissociation_enthalpy_kj_per_mol": 507}
{"bond": "N-H", "radicals_formed": "[NH]c1cocc1C(F)(F)F + [H]", "bond_dissociation_enthalpy_kj_per_mol": 372}
{"bond": "C-H", "radicals_formed": "Nc1[c]occ1C(F)(F)F + [H]", "bond_dissociation_enthalpy_kj_per_mol": 508}
{"bond": "C-H", "radicals_formed": "Nc1co[c]c1C(F)(F)F + [H]", "bond_dissociation_enthalpy_kj_per_mol": 505}